Distorted molecules, computed positions (Å), relaxed positions (Å), forces (eV/Å, ±0.009) and work on the way back, half of force times distance (eV). Atoms in the order of the SMILES, hydrogens last

## C#CC/C=C/C=C\C=C\OC(F)(F)F

23
positions, relaxed positions, forces, work
C 3.636 -0.248 1.843 3.676 -0.191 1.755 0.510 -1.238 -2.998 0.107
C 3.732 -0.844 0.755 3.660 -0.886 0.772 -0.375 1.004 3.068 0.018
C 3.716 -1.727 -0.431 3.625 -1.726 -0.423 -2.295 5.316 0.527 0.109
C 2.403 -1.733 -1.084 2.306 -1.724 -1.145 -0.298 -1.078 -1.132 0.044
C 1.294 -1.169 -0.750 1.221 -1.033 -0.774 -4.501 3.404 1.472 0.378
C -0.055 -1.061 -1.473 -0.023 -1.077 -1.515 6.964 -6.309 -3.607 0.238
C -1.041 -0.336 -1.245 -1.154 -0.412 -1.200 -6.888 2.726 0.965 0.307
C -1.189 0.381 -0.030 -1.328 0.468 -0.065 -4.524 3.870 1.550 0.456
C -2.399 1.023 0.265 -2.487 1.087 0.161 -0.757 -3.143 -4.869 0.186
O -2.628 1.896 1.231 -2.612 1.923 1.259 2.162 0.862 1.777 0.054
C -3.771 2.473 1.432 -3.811 2.514 1.407 -3.007 0.505 -4.830 0.131
F -3.821 3.212 2.378 -3.765 3.266 2.486 1.863 3.888 7.319 0.552
F -4.776 1.650 1.616 -4.797 1.625 1.546 -0.840 -1.675 -1.386 0.078
F -4.151 3.475 0.447 -4.128 3.282 0.363 0.643 -2.591 -0.882 0.294
H 3.705 0.415 2.676 3.703 0.418 2.624 -0.111 -0.182 -0.048 0.001
H 4.358 -1.289 -1.121 4.411 -1.400 -1.109 1.709 0.150 -1.247 0.029
H 3.899 -2.647 -0.179 3.880 -2.752 -0.143 1.806 -5.032 1.300 0.270
H 2.237 -2.319 -1.940 2.265 -2.344 -2.033 0.773 -1.034 -1.309 0.085
H 1.228 -0.496 0.100 1.281 -0.419 0.115 0.553 -0.189 0.319 0.010
H -0.175 -1.742 -2.372 -0.035 -1.704 -2.399 0.541 0.804 0.882 0.041
H -2.032 -0.391 -1.887 -2.016 -0.539 -1.845 2.283 0.084 1.216 0.038
H -0.509 0.794 0.645 -0.511 0.640 0.623 2.075 -0.328 0.653 0.016
H -3.323 0.862 -0.427 -3.364 0.986 -0.460 1.716 0.186 1.261 -0.044

Sum of the work: 3.399 eV. Energy above the relaxed shape: 3.381 eV

## CC(C)[C@@H]1O[C@@H]1[C@H]1CO1

21
positions, relaxed positions, forces, work
C 0.560 -1.339 -2.314 0.528 -1.330 -2.250 -3.364 2.127 3.520 0.176
C 0.617 -0.365 -1.052 0.545 -0.380 -1.057 -1.110 -3.106 0.501 0.062
C 1.981 0.044 -0.657 1.967 0.006 -0.662 0.726 -1.687 -1.965 0.032
C -0.131 -1.015 0.150 -0.142 -1.026 0.114 0.624 -0.973 -1.796 0.034
O -1.589 -1.031 0.067 -1.575 -1.036 0.125 1.255 0.588 1.198 0.042
C -0.855 -0.302 1.158 -0.888 -0.297 1.139 -1.480 0.779 -0.905 0.035
C -1.058 1.191 1.112 -1.060 1.178 1.111 0.230 -2.682 0.034 0.017
C -1.723 1.842 2.189 -1.689 1.866 2.235 -1.448 0.745 2.451 0.041
O -0.307 1.820 2.102 -0.268 1.878 2.075 0.997 1.231 0.290 0.051
H 0.992 -0.897 -3.114 0.978 -0.861 -3.123 1.144 1.222 -2.612 0.026
H 0.962 -2.225 -2.085 1.094 -2.235 -2.025 2.299 -3.170 0.861 0.193
H -0.483 -1.648 -2.461 -0.491 -1.619 -2.501 0.053 0.727 -0.407 0.018
H 0.011 0.442 -1.243 -0.010 0.520 -1.325 -1.167 2.136 -0.900 0.132
H 2.541 -0.824 -0.409 2.527 -0.875 -0.342 0.421 -1.098 0.662 0.047
H 2.015 0.661 0.168 1.967 0.723 0.159 0.154 1.792 1.371 0.046
H 2.534 0.334 -1.541 2.494 0.447 -1.506 0.054 1.059 0.000 0.059
H 0.245 -2.004 0.436 0.293 -1.975 0.418 0.092 0.272 -0.007 0.006
H -0.942 -0.712 2.150 -0.945 -0.729 2.134 -0.112 -0.225 0.158 0.001
H -1.096 1.636 0.165 -1.104 1.641 0.133 0.120 0.585 -1.225 0.021
H -2.216 2.822 2.025 -2.175 2.819 2.073 0.479 -0.693 0.078 0.013
H -2.066 1.300 3.113 -2.046 1.282 3.074 0.030 0.368 -1.305 0.022

Sum of the work: 1.075 eV. Energy above the relaxed shape: 1.070 eV

## C=CO[C@@H](/C=C/OC(C)=O)N(C)C

28
positions, relaxed positions, forces, work
C 0.723 3.077 1.108 0.767 3.115 1.036 3.069 1.438 -5.274 0.285
C 0.381 2.370 0.008 0.372 2.390 -0.005 -0.746 0.408 2.545 -0.009
O -0.641 1.435 0.136 -0.638 1.485 0.084 1.367 1.496 -0.408 0.050
C -0.749 0.616 -0.968 -0.756 0.580 -1.029 0.335 -2.089 -2.220 0.104
C 0.160 -0.594 -0.901 0.163 -0.592 -0.866 2.574 -0.059 4.519 0.083
C 1.035 -0.711 0.203 0.983 -0.732 0.168 -2.540 0.272 -3.290 0.121
O 1.874 -1.804 0.265 1.801 -1.843 0.226 -2.081 0.246 -2.843 0.127
C 2.665 -1.915 1.254 2.650 -1.928 1.289 2.896 0.030 4.323 0.054
C 3.487 -3.172 1.228 3.435 -3.201 1.218 -0.969 -0.611 -0.717 0.038
O 2.760 -1.136 2.190 2.729 -1.095 2.148 -0.404 -0.070 -0.799 0.022
N -2.089 0.221 -1.153 -2.113 0.169 -1.199 -0.827 -0.837 -1.202 0.059
C -2.983 1.289 -1.515 -2.976 1.282 -1.564 0.320 0.723 -2.651 0.064
C -2.631 -0.572 -0.113 -2.659 -0.566 -0.067 -0.050 1.789 3.090 0.077
H 0.257 2.975 1.986 0.314 2.993 2.009 -1.405 -0.343 3.179 -0.007
H 1.535 3.868 0.886 1.551 3.843 0.907 -1.523 -1.355 0.894 0.014
H 0.808 2.551 -0.957 0.824 2.489 -0.987 0.065 -0.269 -0.427 0.015
H -0.419 1.001 -1.965 -0.478 1.135 -1.933 -0.365 1.095 0.867 0.098
H 0.176 -1.373 -1.631 0.143 -1.336 -1.652 -0.245 -0.103 -0.541 0.008
H 1.100 0.005 0.995 1.073 -0.043 0.992 0.128 0.067 0.288 -0.004
H 3.895 -3.282 0.212 3.896 -3.298 0.238 0.317 -0.104 0.585 0.009
H 2.753 -3.991 1.337 2.759 -4.044 1.351 0.392 0.153 -0.023 -0.003
H 4.189 -3.228 2.064 4.188 -3.204 1.996 -0.054 0.263 -0.539 0.022
H -3.967 0.928 -1.886 -3.959 0.896 -1.827 0.529 -0.065 0.885 0.029
H -3.065 2.031 -0.728 -3.089 2.009 -0.753 -0.342 0.273 0.121 0.000
H -2.591 1.780 -2.484 -2.564 1.791 -2.435 -0.236 -0.399 1.614 0.034
H -3.582 -0.979 -0.299 -3.638 -0.951 -0.345 -1.282 -0.161 -0.731 0.050
H -2.718 0.043 0.864 -2.767 0.060 0.826 -0.180 -0.669 -1.168 0.021
H -2.040 -1.380 0.197 -2.013 -1.406 0.176 1.259 -1.120 -0.079 0.032

Sum of the work: 1.392 eV. Energy above the relaxed shape: 1.388 eV

## O=C(CCC(=O)c1ccncc1)c1ccccc1

31
positions, relaxed positions, forces, work
O -1.328 0.520 -0.154 -1.294 0.666 -0.215 -6.521 20.562 -24.667 2.143
C -1.135 -0.103 0.605 -1.086 -0.098 0.705 6.998 -20.895 25.131 1.376
C -0.174 -1.435 0.386 -0.230 -1.334 0.502 2.811 10.176 7.743 0.884
C 0.356 -1.342 -0.802 0.393 -1.343 -0.877 3.604 -0.376 -10.859 0.474
C 1.429 -0.212 -0.947 1.439 -0.259 -1.017 -1.686 -2.201 -4.056 0.185
O 1.831 0.325 0.009 1.882 0.320 -0.047 1.531 1.896 1.892 -0.019
C 1.904 0.082 -2.469 1.947 0.071 -2.387 2.136 6.464 7.998 0.338
C 1.561 -0.600 -3.485 1.608 -0.665 -3.517 -4.408 -7.151 0.346 0.123
C 2.113 -0.344 -4.625 2.141 -0.289 -4.745 4.161 4.084 -8.069 0.655
N 2.983 0.780 -4.859 2.957 0.753 -4.910 -3.416 -4.845 -0.433 0.121
C 3.175 1.473 -3.748 3.271 1.456 -3.818 9.490 5.572 -15.828 0.962
C 2.799 1.402 -2.652 2.803 1.158 -2.547 -9.607 -8.676 12.723 1.707
C -1.695 0.127 2.077 -1.680 0.146 2.052 0.853 -0.096 -2.620 0.038
C -1.592 -0.696 3.142 -1.520 -0.753 3.107 4.938 -5.369 -4.489 0.409
C -2.155 -0.573 4.264 -2.102 -0.490 4.343 -2.296 0.746 9.364 0.340
C -2.891 0.596 4.527 -2.840 0.672 4.531 -2.295 2.969 2.385 0.059
C -3.056 1.547 3.548 -2.999 1.574 3.481 1.025 1.638 -2.551 0.137
C -2.348 1.253 2.290 -2.425 1.311 2.247 -3.864 6.017 -1.591 0.357
H 0.564 -1.317 1.299 0.542 -1.356 1.271 -0.809 -0.071 -1.864 0.036
H -0.684 -2.108 0.675 -0.859 -2.215 0.648 -6.684 -9.424 2.876 1.050
H 0.919 -2.293 -1.107 0.877 -2.302 -1.075 -0.684 1.079 0.074 0.011
H -0.437 -1.152 -1.713 -0.370 -1.200 -1.642 1.721 -0.494 2.202 0.148
H 0.947 -1.625 -3.455 0.949 -1.519 -3.459 1.138 2.472 0.332 0.131
H 1.889 -0.915 -5.560 1.899 -0.850 -5.639 0.365 0.496 1.053 -0.024
H 4.002 2.270 -3.992 3.932 2.300 -3.972 -1.501 -0.930 0.520 0.044
H 3.102 1.786 -1.802 3.083 1.749 -1.688 1.275 2.403 3.742 0.157
H -0.924 -1.597 3.037 -0.947 -1.658 2.974 -0.668 0.840 -0.080 -0.015
H -1.880 -1.184 5.244 -1.976 -1.191 5.156 -0.717 0.840 -2.570 0.145
H -3.374 1.032 5.537 -3.289 0.877 5.493 1.303 -2.096 -1.885 0.259
H -3.568 2.626 3.627 -3.571 2.479 3.628 1.109 -2.898 0.174 0.211
H -2.518 2.110 1.314 -2.537 1.995 1.419 0.696 -2.736 3.012 0.309

Sum of the work: 12.753 eV. Energy above the relaxed shape: 11.788 eV